# Enthalpies of homolysis, calculated (gas phase, 298.15 K, machine-learned potential, ±0.5 kcal/mol)

## COC(=O)C(C)(C)CNC(C)=O

bond,radicals formed,enthalpy of homolysis (kcal/mol)
C-O,[CH3] (methyl radical) + CC(=O)NCC(C)(C)C([O])=O,88.1
C-O,C[O] (methoxy radical) + CC(=O)NCC(C)(C)[C]=O,100.3
C-C,CO[C]=O + C[C](C)CNC(C)=O,93.3
C-C,COC(=O)[C](C)CNC(C)=O + [CH3] (methyl radical),82.4
C-C,COC(=O)[C](C)C + [CH2]NC(C)=O,76.4
C-N,[CH2]C(C)(C)C(=O)OC + CC([NH])=O,99.2
C-N,COC(=O)C(C)(C)C[NH] + C[C]=O (acetyl radical),98.5
C-C,COC(=O)C(C)(C)CN[C]=O + [CH3] (methyl radical),88.4
C-H,[CH2]OC(=O)C(C)(C)CNC(C)=O + [H] (hydrogen atom),99.5
C-H,[CH2]C(C)(CNC(C)=O)C(=O)OC + [H] (hydrogen atom),102.2
C-H,COC(=O)C(C)(C)[CH]NC(C)=O + [H] (hydrogen atom),94.5
N-H,COC(=O)C(C)(C)C[N]C(C)=O + [H] (hydrogen atom),109.3
C-H,[CH2]C(=O)NCC(C)(C)C(=O)OC + [H] (hydrogen atom),98.4

## COC(=O)C(C)(C)CO

bond,radicals formed,enthalpy of homolysis (kcal/mol)
C-O,[CH3] (methyl radical) + CC(C)(CO)C([O])=O,88.6
C-O,C[O] (methoxy radical) + CC(C)([C]=O)CO,100.5
C-C,CO[C]=O + C[C](C)CO,93.0
C-C,COC(=O)[C](C)CO + [CH3] (methyl radical),82.7
C-C,COC(=O)[C](C)C + [CH2]O,79.3
C-O,[CH2]C(C)(C)C(=O)OC + [OH] (hydroxyl radical),97.3
C-H,[CH2]OC(=O)C(C)(C)CO + [H] (hydrogen atom),99.6
C-H,[CH2]C(C)(CO)C(=O)OC + [H] (hydrogen atom),102.4
C-H,COC(=O)C(C)(C)[CH]O + [H] (hydrogen atom),95.3
O-H,COC(=O)C(C)(C)C[O] + [H] (hydrogen atom),107.0

## COC(=O)C(C)(C)Cc1ccccc1

bond,radicals formed,enthalpy of homolysis (kcal/mol)
C-O,[CH3] (methyl radical) + CC(C)(Cc1ccccc1)C([O])=O,86.9
C-O,C[O] (methoxy radical) + CC(C)([C]=O)Cc1ccccc1,99.6
C-C,CO[C]=O + C[C](C)Cc1ccccc1,90.6
C-C,COC(=O)[C](C)Cc1ccccc1 + [CH3] (methyl radical),80.4
C-C,COC(=O)[C](C)C + [CH2]c1ccccc1 (benzyl radical),68.3
C-C,[CH2]C(C)(C)C(=O)OC + [c]1ccccc1 (phenyl radical),104.0
C-H,[CH2]OC(=O)C(C)(C)Cc1ccccc1 + [H] (hydrogen atom),99.3
C-H,[CH2]C(C)(Cc1ccccc1)C(=O)OC + [H] (hydrogen atom),102.4
C-H,COC(=O)C(C)(C)[CH]c1ccccc1 + [H] (hydrogen atom),91.6
C-H,COC(=O)C(C)(C)Cc1[c]cccc1 + [H] (hydrogen atom),112.3
C-H,COC(=O)C(C)(C)Cc1c[c]ccc1 + [H] (hydrogen atom),112.5
C-H,COC(=O)C(C)(C)Cc1cc[c]cc1 + [H] (hydrogen atom),112.8

## COC(=O)CC(C)(C)C(=O)O

bond,radicals formed,enthalpy of homolysis (kcal/mol)
C-O,[CH3] (methyl radical) + CC(C)(CC([O])=O)C(=O)O,88.8
C-O,C[O] (methoxy radical) + CC(C)(C[C]=O)C(=O)O,100.9
C-C,CO[C]=O + [CH2]C(C)(C)C(=O)O,94.5
C-C,[CH2]C(=O)OC + C[C](C)C(=O)O,75.9
C-C,COC(=O)C[C](C)C(=O)O + [CH3] (methyl radical),81.0
C-C,COC(=O)C[C](C)C + O=[C]O,89.5
C-O,COC(=O)CC(C)(C)[C]=O + [OH] (hydroxyl radical),108.9
C-H,[CH2]OC(=O)CC(C)(C)C(=O)O + [H] (hydrogen atom),99.6
C-H,COC(=O)[CH]C(C)(C)C(=O)O + [H] (hydrogen atom),95.9
C-H,[CH2]C(C)(CC(=O)OC)C(=O)O + [H] (hydrogen atom),102.4
O-H,COC(=O)CC(C)(C)C([O])=O + [H] (hydrogen atom),109.2

## COC(=O)CC(C)(C)C(C)(C)C

bond,radicals formed,enthalpy of homolysis (kcal/mol)
C-O,[CH3] (methyl radical) + CC(C)(C)C(C)(C)CC([O])=O,86.7
C-O,C[O] (methoxy radical) + CC(C)(C)C(C)(C)C[C]=O,99.7
C-C,CO[C]=O + [CH2]C(C)(C)C(C)(C)C,92.8
C-C,[CH2]C(=O)OC + C[C](C)C(C)(C)C,80.1
C-C,COC(=O)C[C](C)C(C)(C)C + [CH3] (methyl radical),83.7
C-C,COC(=O)C[C](C)C + C[C](C)C (tert-butyl radical),78.0
C-C,COC(=O)CC(C)(C)[C](C)C + [CH3] (methyl radical),84.1
C-H,[CH2]OC(=O)CC(C)(C)C(C)(C)C + [H] (hydrogen atom),99.2
C-H,COC(=O)[CH]C(C)(C)C(C)(C)C + [H] (hydrogen atom),94.4
C-H,[CH2]C(C)(CC(=O)OC)C(C)(C)C + [H] (hydrogen atom),101.9
C-H,[CH2]C(C)(C)C(C)(C)CC(=O)OC + [H] (hydrogen atom),101.5

## COC(=O)CC(C)(C)C(N)=O

bond,radicals formed,enthalpy of homolysis (kcal/mol)
C-O,[CH3] (methyl radical) + CC(C)(CC([O])=O)C(N)=O,88.5
C-O,C[O] (methoxy radical) + CC(C)(C[C]=O)C(N)=O,100.8
C-C,CO[C]=O + [CH2]C(C)(C)C(N)=O,94.3
C-C,[CH2]C(=O)OC + C[C](C)C(N)=O,78.0
C-C,COC(=O)C[C](C)C(N)=O + [CH3] (methyl radical),82.2
C-C,COC(=O)C[C](C)C + N[C]=O,84.6
C-N,COC(=O)CC(C)(C)[C]=O + [NH2] (amino radical),98.8
C-H,[CH2]OC(=O)CC(C)(C)C(N)=O + [H] (hydrogen atom),99.5
C-H,COC(=O)[CH]C(C)(C)C(N)=O + [H] (hydrogen atom),93.9
C-H,[CH2]C(C)(CC(=O)OC)C(N)=O + [H] (hydrogen atom),101.0
N-H,COC(=O)CC(C)(C)C([NH])=O + [H] (hydrogen atom),111.3

## COC(=O)CC(C)(C)C1CC1

bond,radicals formed,enthalpy of homolysis (kcal/mol)
C-O,[CH3] (methyl radical) + CC(C)(CC([O])=O)C1CC1,87.1
C-O,C[O] (methoxy radical) + CC(C)(C[C]=O)C1CC1,100.2
C-C,CO[C]=O + [CH2]C(C)(C)C1CC1,94.7
C-C,[CH2]C(=O)OC + C[C](C)C1CC1,81.3
C-C,COC(=O)C[C](C)C1CC1 + [CH3] (methyl radical),85.0
C-C,COC(=O)C[C](C)C + [CH]1CC1,95.0
C-H,[CH2]OC(=O)CC(C)(C)C1CC1 + [H] (hydrogen atom),99.2
C-H,COC(=O)[CH]C(C)(C)C1CC1 + [H] (hydrogen atom),95.4
C-H,[CH2]C(C)(CC(=O)OC)C1CC1 + [H] (hydrogen atom),101.8
C-H,COC(=O)CC(C)(C)[C]1CC1 + [H] (hydrogen atom),105.8
C-H,COC(=O)CC(C)(C)C1[CH]C1 + [H] (hydrogen atom),108.3

## COC(=O)CC(C)(C)C=O

bond,radicals formed,enthalpy of homolysis (kcal/mol)
C-O,[CH3] (methyl radical) + CC(C)(C=O)CC([O])=O,87.6
C-O,C[O] (methoxy radical) + CC(C)(C=O)C[C]=O,100.3
C-C,CO[C]=O + [CH2]C(C)(C)C=O,93.1
C-C,[CH2]C(=O)OC + C[C](C)C=O,71.9
C-C,COC(=O)C[C](C)C=O + [CH3] (methyl radical),77.8
C-C,COC(=O)C[C](C)C + [CH]=O (formyl radical),80.6
C-H,[CH2]OC(=O)CC(C)(C)C=O + [H] (hydrogen atom),99.7
C-H,COC(=O)[CH]C(C)(C)C=O + [H] (hydrogen atom),95.0
C-H,[CH2]C(C)(C=O)CC(=O)OC + [H] (hydrogen atom),101.9
C-H,COC(=O)CC(C)(C)[C]=O + [H] (hydrogen atom),89.2